Proton affinity by substituent, calculated (isolated molecules, 298.15 K, machine-learned potential, ±0.6 kcal/mol)

substituent,molecule,product,proton affinity (kcal/mol)
H,N#CCc1ccncn1,N#CCc1cc[nH+]cn1,208.8
formyl,N#CCc1ccnc(C=O)n1,N#CCc1cc[nH+]c(C=O)n1,209.3
methoxycarbonyl,COC(=O)c1nccc(CC#N)n1,COC(=O)c1nc(CC#N)cc[nH+]1,215.0
methoxy,COc1nccc(CC#N)n1,COc1nc(CC#N)cc[nH+]1,215.7
isopropyl,CC(C)c1nccc(CC#N)n1,CC(C)c1nc(CC#N)cc[nH+]1,216.5
carboxymethyl,N#CCc1ccnc(CC(=O)O)n1,N#CCc1cc[nH+]c(CC(=O)O)n1,219.4